Vibrations of O=CCOC(=O)/C=C\[C@@H]1CO1, C7H8O4 (computed, isolated molecules, harmonic)

Vibrational wavenumbers, cm⁻¹: 26, 56, 75, 86, 136, 165, 232, 278, 306, 323, 378, 466, 572, 692, 716, 762, 790, 835, 849, 859, 879, 929, 953, 1011, 1096, 1103, 1116, 1133, 1159, 1178, 1229, 1259, 1272, 1302, 1365, 1394, 1406, 1454, 1474, 1527, 1700, 1780, 1805, 2937, 3062, 3112, 3120, 3165, 3207, 3215, 3220
Zero-point energy: 3.916 eV
Entropy at 298.15 K (vibrations below 60 cm^-1 counted as 60): 437.8 J/(mol K)
Rotational constants (GHz): 2.949, 0.492, 0.470